Conformers (calculated, gas phase, atoms numbered as in the SMILES, hydrogens last, machine-learned potential, ±0.1 kcal/mol):

CS[C@H]1CC[C@@H](SC)C1

conformer: shape, energy above the lowest (kcal/mol)
- 1: C1-S2-C3-C4 71°; C5-C6-S7-C8 63°, 0.00
- 2: C1-S2-C3-C4 178°; C5-C6-S7-C8 -178°, 0.06
- 3: C1-S2-C3-C4 177°; C5-C6-S7-C8 -64°, 0.07
- 4: C1-S2-C3-C4 -56°; C5-C6-S7-C8 -179°, 0.36
- 5: C1-S2-C3-C4 64°; C5-C6-S7-C8 -64°, 0.37

C1COC[C@H]2CCN[C@@H]2C1

- 1: differs in other angles, 0.00
- 2: differs in other angles, 1.40
- 3: differs in other angles, 4.65

COC[C@H]1C(=O)NC(=O)[C@H]1C(=O)OC

- 1: C1-O2-C3-C4 170°; O2-C3-C4-C5 -177°; C8-C10-C11-O12 59°; C10-C11-O13-C14 180°, 0.00
- 2: C1-O2-C3-C4 -171°; O2-C3-C4-C5 -60°; C8-C10-C11-O12 -168°; C10-C11-O13-C14 177°, 0.43
- 3: C1-O2-C3-C4 -70°; O2-C3-C4-C5 -170°; C8-C10-C11-O12 58°; C10-C11-O13-C14 -178°, 1.63
- 4: C1-O2-C3-C4 177°; O2-C3-C4-C5 -178°; C8-C10-C11-O12 -119°; C10-C11-O13-C14 -177°, 1.68

CCO/C(=C\NC(=O)N[C@H]1CCCCN1)c1c(Cl)ncc(F)c1C

- 1: C1-C2-O3-C4 -177°; C2-O3-C4-C5 144°; C4-C5-N6-C7 178°; C5-N6-C7-O8 5°; N6-C7-N9-C10 -169°; N9 on C10 equatorial, 0.00
- 2: C1-C2-O3-C4 -176°; C2-O3-C4-C5 150°; C4-C5-N6-C7 -175°; C5-N6-C7-O8 -169°; N6-C7-N9-C10 173°; N9 on C10 equatorial, 0.73
- 3: C1-C2-O3-C4 179°; C2-O3-C4-C5 -127°; C4-C5-N6-C7 -174°; C5-N6-C7-O8 -1°; N6-C7-N9-C10 169°; N9 on C10 equatorial, 1.21
- 4: C1-C2-O3-C4 -177°; C2-O3-C4-C5 144°; C4-C5-N6-C7 177°; C5-N6-C7-O8 1°; N6-C7-N9-C10 -170°; N9 on C10 equatorial; hydrogen bond N15-H···O8 2.27 Å, 1.48
- 5: C1-C2-O3-C4 -174°; C2-O3-C4-C5 131°; C4-C5-N6-C7 175°; C5-N6-C7-O8 2°; N6-C7-N9-C10 -172°, 5.05

CO[C@H]1CCCCc2nn[nH]c21

- 1: C1-O2-C3-C4 80°, 0.00
- 2: C1-O2-C3-C4 174°, 0.79
- 3: C1-O2-C3-C4 -52°, 1.63
- 4: C1-O2-C3-C4 80°, 1.96

C[C@H](Oc1ncnc(N)n1)S(N)(=O)=O

- 1: C1-C2-O3-C4 144°; C2-O3-C4-N5 4°; N7-C8-N9-H20 179°; C1-C2-S11-N12 168°; C2-S11-N12-H22 55°, 0.00
- 2: C1-C2-O3-C4 143°; C2-O3-C4-N5 -13°; N7-C8-N9-H20 174°; C1-C2-S11-N12 57°; C2-S11-N12-H22 107°, 0.14
- 3: C1-C2-O3-C4 145°; C2-O3-C4-N5 167°; N7-C8-N9-H20 -11°; C1-C2-S11-N12 63°; C2-S11-N12-H22 -71°, 0.24
- 4: C1-C2-O3-C4 145°; C2-O3-C4-N5 168°; N7-C8-N9-H20 -11°; C1-C2-S11-N12 57°; C2-S11-N12-H22 105°, 0.28
- 5: C1-C2-O3-C4 108°; C2-O3-C4-N5 173°; N7-C8-N9-H20 -175°; C1-C2-S11-N12 175°; C2-S11-N12-H22 127°, 1.16